**Calculated geometry and vibrations (gas phase, Å, at the energy minimum)**

SC/C=C\c1cccs1, C7H8S2

Frequencies (harmonic, cm-1): 36, 69, 143, 181, 224, 274, 297, 440, 478, 530, 588, 606, 696, 712, 758, 771, 784, 848, 858, 872, 922, 985, 1000, 1048, 1070, 1094, 1142, 1194, 1262, 1278, 1294, 1394, 1434, 1473, 1497, 1564, 1677, 2704, 3075, 3133, 3159, 3183, 3212, 3226, 3256
Zero-point energy: 80.7 kcal/mol
Entropy at 298.15 K (vibrations below 60 cm^-1 counted as 60): 400.1 J/(mol K)
Rotational constants (GHz): 2.749, 0.617, 0.524

17
SC/C=C\c1cccs1 C7H8S2
C 2.9743 -0.8926 0.2548
C -2.1569 0.3516 0.5362
H -0.6257 -1.3936 -2.0424
C -1.8773 -0.4038 -0.7144
S -2.3797 2.1388 0.2280
S 1.8873 -1.7344 -0.7582
H -1.3777 0.2012 1.2782
C 0.6116 -0.6108 -0.4580
H -1.3078 2.2849 -0.5585
C 2.3923 0.2168 0.8003
C 1.0439 0.3821 0.3916
H 2.9075 0.8949 1.4624
H 0.4336 1.2210 0.6896
H -3.1068 0.0385 0.9666
C -0.6692 -0.8232 -1.1224
H 3.9788 -1.2536 0.3944
H -2.7282 -0.6179 -1.3482

C[C@@H](c1cnn([C@H](OC(F)(F)F)N2CCCC2)c1)[N+](=O)[O-], C11H15F3N4O3

Frequencies (harmonic, cm-1): 13, 19, 23, 31, 46, 55, 58, 79, 96, 103, 150, 176, 191, 219, 237, 274, 302, 329, 341, 374, 380, 411, 458, 488, 514, 625, 630, 640, 649, 655, 668, 690, 703, 711, 796, 803, 838, 841, 875, 881, 886, 900, 923, 951, 987, 992, 994, 1020, 1034, 1076, 1081, 1090, 1127, 1131, 1175, 1186, 1204, 1211, 1212, 1240, 1242, 1269, 1278, 1286, 1293, 1311, 1314, 1334, 1335, 1346, 1372, 1385, 1394, 1408, 1416, 1423, 1427, 1444, 1490, 1495, 1496, 1507, 1513, 1514, 1535, 1613, 1615, 2952, 2962, 3022, 3060, 3076, 3086, 3113, 3120, 3126, 3133, 3140, 3141, 3158, 3258, 3269
Zero-point energy: 175.1 kcal/mol
Entropy at 298.15 K (vibrations below 60 cm^-1 counted as 60): 617.5 J/(mol K)
Rotational constants (GHz): 0.423, 0.195, 0.148

36
C[C@@H](c1cnn([C@H](OC(F)(F)F)N2CCCC2)c1)[N+](=O)[O-] C11H15F3N4O3
N 1.5106 -1.1368 0.5208
C -2.8006 0.8121 2.1366
C -0.8212 -1.3352 -0.0525
O -1.2659 -1.7764 -1.3370
H -2.9222 0.7955 3.2168
C 4.2181 1.5495 -1.6272
H -4.4513 0.6491 0.7238
C -0.8914 -3.0183 -1.6982
C 2.0475 0.7387 -0.6316
C -3.1256 -1.0512 0.6086
O 2.1478 3.9045 -0.1641
F 0.4300 -3.1753 -1.7124
F -1.3867 -3.9508 -0.8781
N -1.8146 -0.4247 0.4071
H 4.7848 1.0966 -0.8187
H -4.6057 -0.4540 2.0825
H 3.4590 -0.4253 0.6780
C 0.7204 0.4543 -0.8606
C 2.4855 -0.2852 0.2406
H -2.8125 1.8512 1.8166
H 2.2491 2.3913 -1.9514
C 2.8162 1.8957 -1.1690
F -1.3581 -3.2422 -2.9120
H -3.0196 -1.9747 1.1976
H -3.5818 -1.3016 -0.3441
H 4.7444 2.4389 -1.9677
H 4.1493 0.8426 -2.4511
H -1.2141 -0.6453 2.4281
H -0.6549 0.8419 1.6448
N 0.4460 -0.6699 -0.1636
O 3.6905 2.7509 0.8328
H -0.0345 0.9496 -1.4460
C -1.4895 0.1492 1.7193
N 2.8992 2.9468 -0.0742
C -3.8943 0.0058 1.4008
H -0.6538 -2.1971 0.6046

O=C(O)C[C@@H](S)Cl, C3H5ClO2S

Frequencies (harmonic, cm-1): 43, 82, 146, 209, 279, 306, 353, 452, 531, 615, 652, 698, 780, 883, 960, 982, 1096, 1165, 1213, 1257, 1289, 1332, 1427, 1461, 1824, 2697, 3063, 3119, 3133, 3767
Zero-point energy: 51.2 kcal/mol
Entropy at 298.15 K (vibrations below 60 cm^-1 counted as 60): 378.3 J/(mol K)
Rotational constants (GHz): 2.811, 1.058, 0.888

12
O=C(O)C[C@@H](S)Cl C3H5ClO2S
C -0.7787 -1.0053 -0.5964
H -0.9222 0.8270 1.3241
C -0.0383 0.9907 0.7135
S 1.2094 1.6647 1.8163
C 0.3877 -0.3040 0.0518
Cl -0.5264 2.1594 -0.5550
H -1.1728 -2.2392 -1.9383
H 1.1720 -0.1255 -0.6811
H 0.7877 -0.9775 0.8119
O -1.9228 -0.9103 -0.2432
O -0.3796 -1.8008 -1.6044
H 2.1841 1.7207 0.9006

C=C[C@@H](N/C=C\C)OC(C)=O, C8H13NO2

Frequencies (harmonic, cm-1): 34, 57, 59, 82, 85, 99, 144, 164, 211, 231, 293, 371, 437, 455, 519, 568, 608, 623, 652, 710, 761, 796, 903, 915, 954, 958, 970, 980, 1020, 1034, 1049, 1058, 1073, 1118, 1155, 1198, 1273, 1296, 1319, 1362, 1393, 1400, 1416, 1436, 1454, 1480, 1488, 1493, 1508, 1522, 1701, 1722, 1786, 3026, 3065, 3084, 3089, 3112, 3141, 3162, 3181, 3182, 3182, 3202, 3259, 3586
Zero-point energy: 126.8 kcal/mol
Entropy at 298.15 K (vibrations below 60 cm^-1 counted as 60): 476.8 J/(mol K)
Rotational constants (GHz): 1.156, 0.938, 0.620

24
C=C[C@@H](N/C=C\C)OC(C)=O C8H13NO2
C -1.0516 0.6550 0.6829
C 1.7726 -2.5408 0.8089
H 2.6390 -2.9081 0.2619
C -0.4235 -1.5909 0.0306
C -2.9090 1.0697 -0.9631
H 0.3085 -0.5282 1.5954
C 1.7264 2.2921 -1.1066
H -3.9484 0.9641 -1.2368
H 1.6163 -3.2112 1.6562
H 1.1453 3.0938 -1.5558
N -0.5260 -0.6236 1.0372
C -2.4589 0.5600 0.1795
H 0.4777 -3.2209 -0.8640
C 0.5697 -2.4791 -0.0832
H 2.0357 -1.5605 1.2095
H -1.0105 1.2778 1.5756
H -1.2552 -1.6010 -0.6602
H 1.8872 1.5306 -1.8677
O -0.2691 1.3264 -0.3416
C 0.9693 1.6851 0.0348
H 2.6795 2.6660 -0.7506
O 1.4035 1.5186 1.1489
H -2.2549 1.5967 -1.6406
H -3.1233 0.0283 0.8486

COC(CCC#N)(OC)N(C)C, C8H16N2O2

Frequencies (harmonic, cm-1): 41, 63, 97, 112, 136, 149, 165, 177, 188, 195, 229, 246, 286, 308, 357, 381, 384, 402, 419, 478, 530, 573, 679, 742, 775, 909, 932, 1002, 1019, 1074, 1082, 1085, 1103, 1127, 1143, 1177, 1184, 1186, 1191, 1221, 1227, 1244, 1282, 1298, 1322, 1354, 1397, 1447, 1469, 1472, 1480, 1486, 1494, 1499, 1500, 1507, 1517, 1520, 1523, 1532, 1533, 2296, 2988, 2991, 3029, 3036, 3074, 3080, 3084, 3093, 3103, 3107, 3118, 3138, 3143, 3148, 3149, 3174
Zero-point energy: 152.1 kcal/mol
Entropy at 298.15 K (vibrations below 60 cm^-1 counted as 60): 494.9 J/(mol K)
Rotational constants (GHz): 1.359, 0.614, 0.535

28
COC(CCC#N)(OC)N(C)C C8H16N2O2
C -1.2119 0.2174 -2.0615
H 0.1473 -3.1700 -0.0220
H -0.8403 -0.7729 -2.3180
H -1.8262 1.2915 -0.2838
N 0.5110 -1.1321 -0.1258
C -0.1613 -2.2604 0.4915
H 1.4898 0.9201 2.1232
C -0.0760 0.1508 0.1861
H 2.4390 -0.4573 -0.5918
C 0.6580 0.3020 2.4617
O -0.4236 0.3404 1.5443
C -2.4621 0.4623 -2.7784
H -0.4668 0.9351 -2.4038
H 2.2148 -2.2072 -0.5751
H 0.2746 0.6917 3.4003
H 1.3876 3.0431 -0.1686
C -1.4038 0.3251 -0.5521
C 0.4795 2.4556 -0.0728
H 0.0311 2.6303 0.9045
H -2.1114 -0.4237 -0.2056
H 2.3579 -1.3284 0.9491
C 1.9584 -1.2760 -0.0705
H 1.0126 -0.7165 2.6188
N -3.4609 0.6606 -3.3261
H -0.2228 2.7623 -0.8501
O 0.8706 1.1010 -0.2274
H -1.2398 -2.1704 0.3978
H 0.0744 -2.3742 1.5562

CCC(=O)CN, C4H9NO

Frequencies (harmonic, cm-1): 26, 68, 175, 197, 214, 313, 409, 461, 649, 733, 817, 882, 942, 1003, 1036, 1064, 1141, 1172, 1192, 1295, 1367, 1399, 1400, 1423, 1459, 1471, 1502, 1509, 1680, 1779, 3029, 3038, 3057, 3063, 3078, 3135, 3140, 3505, 3579
Zero-point energy: 82.1 kcal/mol
Entropy at 298.15 K (vibrations below 60 cm^-1 counted as 60): 359.8 J/(mol K)
Rotational constants (GHz): 9.144, 1.979, 1.691

15
CCC(=O)CN C4H9NO
H 2.0139 -1.4412 -1.0045
H 2.3078 -2.1480 0.5882
H -1.5034 0.8125 1.2318
H -1.9218 1.7256 -1.5130
O 0.6235 0.9437 -0.9957
C 0.5275 -0.9373 0.4755
H -1.3690 2.6410 -0.3164
N -1.9756 1.8543 -0.5106
H -2.0958 -0.1792 -0.0695
C -0.0251 0.2925 -0.2076
H -0.1480 -1.7688 0.2568
C -1.4538 0.6776 0.1485
H 0.4511 -0.7785 1.5546
H 2.6166 -0.4322 0.2957
C 1.9520 -1.2619 0.0663